Conformers (calculated, gas phase, atoms numbered as in the SMILES, hydrogens last, ±0.004 eV)

**NC[C@@H]1CO[C@H](Br)C1**

| conformer | shape | energy above the lowest (eV) |
| --- | --- | --- |
| 1 | H9-N1-C2-C3 -71°; N1-C2-C3-C4 -61° | 0.000 |
| 2 | H9-N1-C2-C3 70°; N1-C2-C3-C4 -177° | 0.014 |
| 3 | H9-N1-C2-C3 71°; N1-C2-C3-C4 -64° | 0.029 |
| 4 | H9-N1-C2-C3 -62°; N1-C2-C3-C4 -175° | 0.048 |

**NC[C@@H]1CO[C@@H](C(F)(F)F)C1**

| conformer | shape | energy above the lowest (eV) |
| --- | --- | --- |
| 1 | H12-N1-C2-C3 178°; N1-C2-C3-C4 65°; O5-C6-C7-F8 179° | 0.000 |
| 2 | H12-N1-C2-C3 71°; N1-C2-C3-C4 176°; O5-C6-C7-F8 -61° | 0.023 |
| 3 | H12-N1-C2-C3 169°; N1-C2-C3-C4 -68°; O5-C6-C7-F8 179° | 0.025 |
| 4 | H12-N1-C2-C3 176°; N1-C2-C3-C4 -61°; O5-C6-C7-F8 -56° | 0.040 |
| 5 | H12-N1-C2-C3 77°; N1-C2-C3-C4 -66°; O5-C6-C7-F8 -61° | 0.048 |